Calculated positions (Å) and forces (eV/Å, ±0.009), a distorted molecule. Atoms in the order of the SMILES, hydrogens last

## C[C@](N)(O)C(=O)O

Energy above the relaxed shape: 1.560 eV

atom x y z Fx Fy Fz
C1 0.479 -1.230 -0.524 -0.037 -0.016 0.001
C2 0.274 0.165 0.049 -0.265 0.020 -0.075
N3 -0.152 1.062 -1.001 -0.338 -0.058 0.200
O4 1.449 0.626 0.673 -0.178 0.010 -0.115
C5 -0.834 0.094 1.112 0.490 -0.827 2.740
O6 -0.588 -0.143 2.264 2.629 -0.306 1.416
O7 -2.101 0.180 0.922 -0.975 2.384 -8.275
H8 0.744 -1.918 0.275 -0.014 0.019 0.009
H9 1.301 -1.196 -1.238 -0.006 0.019 0.002
H10 -0.419 -1.590 -1.023 -0.001 -0.002 0.004
H11 0.377 0.894 -1.845 -0.066 -0.023 -0.083
H12 0.023 2.018 -0.717 -0.032 0.039 0.019
H13 1.368 0.395 1.607 -0.074 -0.031 0.082
H14 -1.957 0.561 -0.277 -1.135 -1.226 4.074